Computed electron affinities of radicals (gas phase, 298.15 K, ±1.9 kJ/mol):

radical	anion	electron affinity (kJ/mol)
[CH2]C(=O)C1=NOCC1	[CH2-]C(=O)C1=NOCC1	211.2